**Calculated conformers (gas phase, atoms numbered as in the SMILES, hydrogens last, ±0.1 kcal/mol)**

**CCS[C@@H]1CCCC[C@@H](/C=C/[C@@H]2CC[C@H]3CCN[C@@H]32)CC1**

conformer: shape, ΔE (kcal/mol)
1: C1-C2-S3-C4 -58°; C2-S3-C4-C5 -56°; C8-C9-C10-C11 -6°; C10-C11-C12-C13 10°, 0.00
2: C1-C2-S3-C4 58°; C2-S3-C4-C5 -177°; C8-C9-C10-C11 -6°; C10-C11-C12-C13 -114°, 0.45
3: C1-C2-S3-C4 -58°; C2-S3-C4-C5 -56°; C8-C9-C10-C11 140°; C10-C11-C12-C13 6°, 1.04
4: C1-C2-S3-C4 57°; C2-S3-C4-C5 -177°; C8-C9-C10-C11 -1°; C10-C11-C12-C13 3°, 1.21
5: C1-C2-S3-C4 -75°; C2-S3-C4-C5 -68°; C8-C9-C10-C11 106°; C10-C11-C12-C13 -121°, 1.70

**CCS[C@@H]1CCCC[C@@H](/C=C/[C@H]2CC[C@@H]3CCN[C@H]32)CC1**

1: C1-C2-S3-C4 59°; C2-S3-C4-C5 -178°; C8-C9-C10-C11 141°; C10-C11-C12-C13 -13°, 0.00
2: C1-C2-S3-C4 58°; C2-S3-C4-C5 -178°; C8-C9-C10-C11 145°; C10-C11-C12-C13 -9°, 0.04
3: C1-C2-S3-C4 58°; C2-S3-C4-C5 -174°; C8-C9-C10-C11 130°; C10-C11-C12-C13 134°, 0.14
4: C1-C2-S3-C4 -59°; C2-S3-C4-C5 -56°; C8-C9-C10-C11 136°; C10-C11-C12-C13 126°, 0.59
5: C1-C2-S3-C4 -172°; C2-S3-C4-C5 62°; C8-C9-C10-C11 -119°; C10-C11-C12-C13 125°, 1.11

**CCS[C@@H]1CCCC[C@@H](/C=C\[C@@H]2CC[C@H]3CCN[C@@H]32)CC1**

1: C1-C2-S3-C4 166°; C2-S3-C4-C5 -172°; C8-C9-C10-C11 -124°; C10-C11-C12-C13 -165°, 0.00
2: C1-C2-S3-C4 -169°; C2-S3-C4-C5 -65°; C8-C9-C10-C11 -77°; C10-C11-C12-C13 -135°, 0.41
3: C1-C2-S3-C4 168°; C2-S3-C4-C5 -176°; C8-C9-C10-C11 -125°; C10-C11-C12-C13 -163°, 0.74
4: C1-C2-S3-C4 173°; C2-S3-C4-C5 56°; C8-C9-C10-C11 -128°; C10-C11-C12-C13 -165°, 0.91
5: C1-C2-S3-C4 61°; C2-S3-C4-C5 -173°; C8-C9-C10-C11 70°; C10-C11-C12-C13 -135°, 0.93

**CCS[C@@H]1CCS[C@@H](CCO)C1**

1: C1-C2-S3-C4 -76°; C2-S3-C4-C5 -78°; S7-C8-C9-C10 -56°; C8-C9-C10-O11 82°; C9-C10-O11-H28 -62°; S3 on C4 equatorial; C9 on C8 axial, 0.00
2: C1-C2-S3-C4 58°; C2-S3-C4-C5 -178°; S7-C8-C9-C10 -49°; C8-C9-C10-O11 -51°; C9-C10-O11-H28 84°; S3 on C4 equatorial; C9 on C8 axial, 0.90
3: C1-C2-S3-C4 176°; C2-S3-C4-C5 -164°; S7-C8-C9-C10 71°; C8-C9-C10-O11 -70°; C9-C10-O11-H28 55°; S3 on C4 axial; C9 on C8 equatorial, 1.08
4: C1-C2-S3-C4 173°; C2-S3-C4-C5 -162°; S7-C8-C9-C10 -69°; C8-C9-C10-O11 -62°; C9-C10-O11-H28 -66°; S3 on C4 axial; C9 on C8 equatorial, 1.40
5: C1-C2-S3-C4 102°; C2-S3-C4-C5 -64°; S7-C8-C9-C10 -61°; C8-C9-C10-O11 -173°; C9-C10-O11-H28 -175°; S3 on C4 axial; C9 on C8 equatorial, 1.82

**CCS[C@@H]1OC[C@@H](CC(=O)C2CCC2)C[C@@H]1OC**

1: C1-C2-S3-C4 111°; C2-S3-C4-O5 54°; C6-C7-C8-C9 -171°; C7-C8-C9-O10 13°; C8-C9-C11-C12 88°; S3 on C4 equatorial; C8 on C7 equatorial; O17 on C16 axial, 0.00
2: C1-C2-S3-C4 -163°; C2-S3-C4-O5 53°; C6-C7-C8-C9 -167°; C7-C8-C9-O10 1°; C8-C9-C11-C12 176°; S3 on C4 equatorial; C8 on C7 equatorial; O17 on C16 axial, 0.20
3: C1-C2-S3-C4 77°; C2-S3-C4-O5 -79°; C6-C7-C8-C9 -71°; C7-C8-C9-O10 -2°; C8-C9-C11-C12 -134°; S3 on C4 equatorial; C8 on C7 equatorial; O17 on C16 axial, 0.73
4: C1-C2-S3-C4 -91°; C2-S3-C4-O5 44°; C6-C7-C8-C9 -71°; C7-C8-C9-O10 -1°; C8-C9-C11-C12 -180°; S3 on C4 equatorial; C8 on C7 equatorial; O17 on C16 axial, 0.86
5: C1-C2-S3-C4 -68°; C2-S3-C4-O5 -59°; C6-C7-C8-C9 -177°; C7-C8-C9-O10 84°; C8-C9-C11-C12 -116°; S3 on C4 equatorial; C8 on C7 equatorial; O17 on C16 axial, 1.99

**CCS[C@@H]1OC[C@H](CC(=O)C2CCC2)C[C@@H]1OC**

1: C1-C2-S3-C4 -64°; C2-S3-C4-O5 -47°; C6-C7-C8-C9 171°; C7-C8-C9-O10 -17°; C8-C9-C11-C12 177°; S3 on C4 axial; C8 on C7 equatorial; O17 on C16 equatorial, 0.00
2: C1-C2-S3-C4 -163°; C2-S3-C4-O5 51°; C6-C7-C8-C9 -172°; C7-C8-C9-O10 -18°; C8-C9-C11-C12 98°; S3 on C4 equatorial; C8 on C7 axial; O17 on C16 axial, 2.62
3: C1-C2-S3-C4 76°; C2-S3-C4-O5 -139°; C6-C7-C8-C9 175°; C7-C8-C9-O10 117°; C8-C9-C11-C12 102°; S3 on C4 axial; C8 on C7 equatorial; O17 on C16 equatorial, 2.79
4: C1-C2-S3-C4 -74°; C2-S3-C4-O5 -57°; C6-C7-C8-C9 168°; C7-C8-C9-O10 -4°; C8-C9-C11-C12 116°; S3 on C4 axial; C8 on C7 equatorial; O17 on C16 equatorial, 3.20
5: C1-C2-S3-C4 171°; C2-S3-C4-O5 -148°; C6-C7-C8-C9 176°; C7-C8-C9-O10 118°; C8-C9-C11-C12 103°; S3 on C4 axial; C8 on C7 equatorial; O17 on C16 equatorial, 3.31